## Torsional profiles of C=C(O)CF, calculated (isolated molecules, the rest relaxed at each angle, atoms numbered as in the SMILES, hydrogens last, machine-learned potential, ±0.4 kJ/mol)

C1-C2-C4-F5 angle (degrees): torsional energy (kJ/mol)
0: 12.0
60: 21.2
120: 2.2
180: 7.2
240: 2.2
300: 21.2